A molecule relaxed and distorted, computed positions (Å). Atoms in the order of the SMILES, hydrogens last

F[C@H]1N[C@H]1c1cccs1:

Relaxed:
atom x y z
F1 1.213 -2.188 -0.329
C2 1.082 -1.404 -1.424
N3 -0.262 -1.177 -1.845
C4 0.513 -0.046 -1.287
C5 0.042 0.469 0.013
C6 -0.961 -0.016 0.805
C7 -1.110 0.724 2.009
C8 -0.219 1.753 2.107
S9 0.810 1.825 0.741
H10 1.859 -1.613 -2.147
H11 -0.342 -1.128 -2.852
H12 0.892 0.697 -1.978
H13 -1.557 -0.869 0.520
H14 -1.848 0.505 2.766
H15 -0.111 2.470 2.902

85.2 kJ/mol higher:
atom x y z
F1 1.213 -2.188 -0.329
C2 1.082 -1.404 -1.424
N3 -0.262 -1.177 -1.845
C4 0.513 -0.046 -1.287
C5 0.042 0.469 0.013
C6 -0.961 -0.016 0.805
C7 -1.110 0.724 2.009
C8 -0.219 1.753 2.107
S9 0.686 1.817 0.904
H10 1.859 -1.613 -2.147
H11 -0.342 -1.128 -2.852
H12 0.892 0.697 -1.978
H13 -1.557 -0.869 0.520
H14 -1.848 0.505 2.766
H15 -0.111 2.470 2.902